# Tautomeric equilibria, calculated (isolated molecules, 298.15 K, from a machine-learned potential, ±0.4 kcal/mol)

{"tautomer_a": "CP(C)CCCC=O", "tautomer_b": "CP(C)CCC=CO", "delta_h_a_to_b_kcal_per_mol": 8.0, "delta_g_a_to_b_kcal_per_mol": 8.5, "b_at_equilibrium": "<1"}